Computed tautomeric equilibria (isolated molecules, 298.15 K, ±2 kJ/mol):

tautomer A	tautomer B	ΔH (A to B) (kJ/mol)	ΔG (A to B) (kJ/mol)
CC(=O)NCCCCO	C=C(O)NCCCCO	116.2	115.7
CC(=O)NCCCCO	CC(O)=NCCCCO	66.4	68.4
Cc1cc2cccc(C(=O)O)c2[nH]1	CC1=CC2=CC=CC(C(=O)O)C2=N1	162.7	162.0
CC(=O)OCCC(C)O	C=C(O)OCCC(C)O	119.8	117.6
C=CC(OC=CCC(=O)O)c1cccs1	C=CC(OC=CC=C(O)O)c1cccs1	77.1	78.8
CS(=O)(=O)N1CCCCC1=O	CS(=O)(=O)N1CCCC=C1O	62.9	64.9
Cc1cccc(C(N)=O)c1C(F)(F)F	Cc1cccc(C(=N)O)c1C(F)(F)F	48.5	49.9